Distorted molecules, calculated positions (Å), displacements from the relaxed shape (Å), forces (kcal/mol/Å, ±0.2) and work on the way back, half of force times distance (kcal/mol). Atoms in the order of the SMILES, hydrogens last

C=C[C@H](F)S/C=C/CN

C1: at (0.797, -2.327, 1.775); moved by (0.007, -0.078, -0.056); force (117.7, 32.6, 171.4); work (5.7)
C2: at (-0.342, -2.364, 1.342); moved by (0.055, 0.018, 0.097); force (-230.5, -43.0, -110.7); work (12.1)
C3: at (-0.678, -2.487, -0.111); moved by (-0.088, -0.044, 0.122); force (44.5, 0.5, -64.0); work (5.9)
F4: at (0.618, -2.490, -0.789); moved by (-0.014, -0.006, 0.086); force (-26.5, -6.8, 6.3); work (-0.5)
S5: at (-1.615, -1.158, -0.891); moved by (-0.010, -0.064, -0.017); force (-7.9, -16.7, 3.4); work (-0.5)
C6: at (-0.741, 0.184, -0.322); moved by (0.020, -0.115, -0.097); force (21.2, 10.9, 92.1); work (4.9)
C7: at (-0.594, 1.333, -0.908); moved by (0.008, -0.090, 0.020); force (2.5, 93.8, -32.2); work (4.5)
C8: at (0.003, 2.704, -0.318); moved by (-0.028, 0.046, 0.042); force (-18.0, -15.6, -148.9); work (3.2)
N9: at (1.237, 3.048, -1.104); moved by (-0.002, -0.048, -0.047); force (-123.8, 134.4, 115.6); work (5.8)
H10: at (0.819, -2.177, 2.915); moved by (-0.051, 0.034, 0.007); force (13.2, -12.9, -38.7); work (0.7)
H11: at (1.662, -2.156, 1.258); moved by (-0.034, 0.027, 0.009); force (42.3, -0.1, -31.3); work (0.9)
H12: at (-1.347, -2.523, 1.786); moved by (-0.040, -0.074, -0.039); force (26.9, 11.1, 25.2); work (1.4)
H13: at (-1.220, -3.379, -0.547); moved by (-0.078, -0.038, -0.031); force (15.2, 12.6, 29.8); work (1.3)
H14: at (-0.417, 0.274, 0.776); moved by (0.017, 0.044, -0.030); force (-13.3, -22.9, -32.2); work (0.1)
H15: at (-0.898, 1.472, -1.932); moved by (0.023, 0.014, 0.033); force (-3.4, -2.9, -10.2); work (0.2)
H16: at (0.302, 2.516, 0.590); moved by (0.022, 0.030, -0.097); force (28.7, -13.1, 119.9); work (5.7)
H17: at (-0.668, 3.594, -0.425); moved by (0.012, 0.108, -0.043); force (6.3, -26.8, 8.3); work (1.6)
H18: at (1.771, 2.356, -1.160); moved by (-0.117, 0.034, -0.027); force (130.1, -168.3, -10.9); work (10.3)
H19: at (1.008, 3.338, -1.959); moved by (-0.007, -0.037, 0.045); force (-25.1, 33.4, -93.0); work (2.6)

Sum of the work: 66.0 kcal/mol. Energy above the relaxed shape: 63.1 kcal/mol

CS(=O)(=O)[C@H]1C[C@H]1/C=C/CCO

C1: at (-0.184, 1.615, 3.150); moved by (0.027, 0.029, -0.033); force (-24.7, -20.5, 23.5); work (1.0)
S2: at (0.018, 1.390, 1.419); moved by (0.001, 0.026, -0.028); force (8.5, -75.5, 58.6); work (1.8)
O3: at (0.276, 2.622, 0.863); moved by (0.014, -0.025, 0.004); force (11.3, 85.9, -46.8); work (1.1)
O4: at (-1.068, 0.564, 1.004); moved by (0.013, 0.004, 0.027); force (-14.9, -5.9, -13.4); work (0.3)
C5: at (1.504, 0.446, 1.376); moved by (0.007, 0.019, 0.010); force (-20.6, -25.0, -31.8); work (0.5)
C6: at (1.389, -1.062, 1.296); moved by (-0.038, 0.012, 0.011); force (39.7, 28.2, -15.9); work (0.7)
C7: at (1.897, -0.284, 0.058); moved by (0.026, 0.012, -0.030); force (-53.2, -11.2, 50.2); work (1.5)
C8: at (1.049, -0.216, -1.139); moved by (-0.002, -0.019, 0.007); force (1.1, -0.3, 3.9); work (0.0)
C9: at (0.187, -1.137, -1.542); moved by (-0.008, -0.007, 0.017); force (-7.3, -21.4, 1.4); work (-0.1)
C10: at (-0.709, -0.995, -2.730); moved by (-0.016, -0.007, 0.021); force (15.4, 12.3, -18.6); work (0.4)
C11: at (-2.140, -0.721, -2.330); moved by (0.000, 0.009, 0.001); force (0.8, 2.7, 34.2); work (0.0)
O12: at (-2.319, 0.555, -1.702); moved by (-0.010, 0.031, 0.012); force (26.6, -21.1, 31.3); work (0.3)
H13: at (-1.135, 2.157, 3.315); moved by (-0.008, -0.006, 0.027); force (13.0, -1.5, -6.4); work (0.1)
H14: at (0.648, 2.151, 3.586); moved by (0.015, 0.012, -0.001); force (2.3, 2.4, -1.1); work (0.0)
H15: at (-0.324, 0.617, 3.642); moved by (-0.007, 0.003, -0.012); force (7.7, 18.8, -11.8); work (-0.1)
H16: at (2.283, 0.889, 1.938); moved by (-0.010, -0.013, 0.016); force (14.1, 8.1, 9.6); work (0.0)
H17: at (2.132, -1.596, 1.858); moved by (-0.024, 0.040, 0.008); force (1.2, -5.9, 3.3); work (0.1)
H18: at (0.421, -1.480, 1.247); moved by (-0.010, 0.009, -0.001); force (-18.6, -5.7, -1.8); work (-0.1)
H19: at (2.924, -0.270, -0.102); moved by (-0.017, -0.003, -0.022); force (37.5, -0.8, -4.4); work (0.3)
H20: at (1.151, 0.673, -1.707); moved by (-0.024, -0.036, 0.023); force (0.8, 17.4, -13.9); work (0.5)
H21: at (0.072, -2.073, -0.967); moved by (0.006, -0.045, -0.007); force (1.3, 12.4, -4.4); work (0.3)
H22: at (-0.668, -1.908, -3.341); moved by (-0.005, -0.009, 0.013); force (-2.4, 1.9, 4.0); work (0.0)
H23: at (-0.362, -0.167, -3.391); moved by (-0.003, -0.010, -0.018); force (-3.8, -10.5, 11.9); work (0.0)
H24: at (-2.485, -1.549, -1.675); moved by (-0.002, -0.007, 0.003); force (0.7, 9.4, -3.6); work (0.0)
H25: at (-2.771, -0.696, -3.172); moved by (0.006, 0.031, 0.041); force (-16.2, -1.7, -26.0); work (0.6)
H26: at (-1.827, 0.500, -0.829); moved by (0.029, -0.020, 0.033); force (-20.4, 7.4, -31.8); work (0.9)

Sum of the work: 10.0 kcal/mol. Energy above the relaxed shape: 9.8 kcal/mol